Heats of reaction (computed, gas phase, 298.15 K, ±1.5 to 3 kJ/mol):

reaction	type	ΔH (kJ/mol)	ΔG (kJ/mol)
COCC1=CC1C(F)F + C = COCC1=CC1C + FCF	exchange of groups with methane	42	34
COCC1=CC1C(F)F + Br = COCC1(Br)CC1C(F)F	addition of hydrogen bromide to the C=C bond	-161	-112
COCC1=CC1C(F)F + ClCl = COC(Cl)C1=CC1C(F)F + Cl	chlorination of a saturated carbon	-132	-129
COCC1=CC1C(F)F + Cl = COCC1(Cl)CC1C(F)F	addition of hydrogen chloride to the C=C bond	-154	-106
COCC1=CC1C(F)F + Br = COCC1C(Br)C1C(F)F	addition of hydrogen bromide to the C=C bond	-156	-108
COCC1=CC1C(F)F + Cl = COCC1C(Cl)C1C(F)F	addition of hydrogen chloride to the C=C bond	-145	-97
COCC1=CC1C(F)F + C = CC1=CC1C(F)F + COC	exchange of groups with methane	11	4
COCC1=CC1C(F)F + O = COCC1C(O)C1C(F)F	addition of water to the C=C bond	-136	-84
NC=CP + O = NC(O)CP	addition of water to the C=C bond	-37	10
NC=CP + Br = NCC(P)Br	addition of hydrogen bromide to the C=C bond	-37	8
NC=CP + Cl = NC(Cl)CP	addition of hydrogen chloride to the C=C bond	-55	-11
NC=CP + Cl = NCC(P)Cl	addition of hydrogen chloride to the C=C bond	-28	16
NC=CP + C=CC=C = NC1CC=CCC1P	Diels-Alder reaction with 1,3-butadiene	-138	-76
NC=CP + BrBr = NC(Br)C(P)Br	addition of bromine to the C=C bond	-103	-55
NC=CP + [H][H] = NCCP	hydrogenation of the C=C bond	-91	-55
NC=CP + Br = NC(Br)CP	addition of hydrogen bromide to the C=C bond	-64	-20
COc1nc(S(C)(=O)=O)cs1 + ClCl = COc1nc(S(C)(=O)=O)c(Cl)s1 + Cl	chlorination of the aromatic ring	-87	-84
COc1nc(S(C)(=O)=O)cs1 + ClCl = CS(=O)(=O)c1csc(OCCl)n1 + Cl	chlorination of a saturated carbon	-117	-114
COc1nc(S(C)(=O)=O)cs1 + ClCl = COc1nc(S(=O)(=O)CCl)cs1 + Cl	chlorination of a saturated carbon	-97	-94
COc1nc(S(C)(=O)=O)cs1 + O[N+](=O)[O-] = COc1nc(S(C)(=O)=O)c([N+](=O)[O-])s1 + O	nitration of the aromatic ring with nitric acid	-68	-61
C#CC1C=C1C(F)(F)F + [H][H] = C#CC1CC1C(F)(F)F	hydrogenation of the C=C bond	-250	-210
C#CC1C=C1C(F)(F)F + ClCl = C#CC1(Cl)C=C1C(F)(F)F + Cl	chlorination of a saturated carbon	-118	-115
C#CC1C=C1C(F)(F)F + Br = C#CC1CC1(Br)C(F)(F)F	addition of hydrogen bromide to the C=C bond	-170	-120
C#CC1C=C1C(F)(F)F + Cl = C#CC1CC1(Cl)C(F)(F)F	addition of hydrogen chloride to the C=C bond	-163	-113
C#CC1C=C1C(F)(F)F + C = C#CC1C=C1C + FC(F)F	exchange of groups with methane	-5	-12
C#CC1C=C1C(F)(F)F + BrBr = C#CC1C(Br)C1(Br)C(F)(F)F	addition of bromine to the C=C bond	-192	-140
C#CC1C=C1C(F)(F)F + C = C#C + CC1C=C1C(F)(F)F	exchange of groups with methane	23	23
C#CC1C=C1C(F)(F)F + Br = C#CC1C(Br)C1C(F)(F)F	addition of hydrogen bromide to the C=C bond	-176	-127
O=CCCC(=O)C(=O)O + CO = COC(O)CCC(=O)C(=O)O	addition of methanol to the carbonyl group	-48	6
O=CCCC(=O)C(=O)O + CN = CNC(=O)C(=O)CCC=O + O	condensation of the acid with methylamine	-47	-46
O=CCCC(=O)C(=O)O + NO = O=CCCC(=NO)C(=O)O + O	oxime formation	-52	-41
O=CCCC(=O)C(=O)O + C#N = N#CC(O)(CCC=O)C(=O)O	addition of hydrogen cyanide to the carbonyl group	-45	7
O=CCCC(=O)C(=O)O + [H][H] = O=CCCC(O)C(=O)O	hydrogenation of the C=O bond	-83	-43
O=CCCC(=O)C(=O)O + NO = O=C(O)C(=O)CCC=NO + O	oxime formation	-52	-45
O=CCCC(=O)C(=O)O + CN = CN=C(CCC=O)C(=O)O + O	imine formation with methylamine	-25	-19
O=CCCC(=O)C(=O)O + C = CC(=O)C(=O)O + CCC=O	exchange of groups with methane	12	1
CCC(CF)=NC + ClCl = CCC(CF)=NCCl + Cl	chlorination of a saturated carbon	-121	-117
CCC(CF)=NC + C = CCC(C)=NC + CF	exchange of groups with methane	11	5
CCC(CF)=NC + ClCl = CN=C(CF)CCCl + Cl	chlorination of a saturated carbon	-118	-116
CCC(CF)=NC + [H][H] = CCC(CF)NC	hydrogenation of the C=N bond	-91	-53
CC(=O)NCC#CCC1CC1 + C = CC + O=CNCC#CCC1CC1	exchange of groups with methane	37	36
CC(=O)NCC#CCC1CC1 + [H][H] = CCCCC#CCNC(C)=O	opening of the three-membered ring with hydrogen	-152	-120
CC(=O)NCC#CCC1CC1 + ClCl = CC(=O)NCC#CCC1(Cl)CC1 + Cl	chlorination of a saturated carbon	-125	-121
CC(=O)NCC#CCC1CC1 + [H][H] = CC(=O)NCC#CCC(C)C	opening of the three-membered ring with hydrogen	-161	-128
CC(=O)NCC#CCC1CC1 + ClCl = CC(=O)NCC#CCC1CC1Cl + Cl	chlorination of a saturated carbon	-118	-115
CC(=O)NCC#CCC1CC1 + [H][H] = CC(=O)NCC=CCC1CC1	hydrogenation of the C#C bond to C=C	-169	-130
CC(=O)NCC#CCC1CC1 + C = C#CCC1CC1 + CCNC(C)=O	exchange of groups with methane	17	10
CC(=O)NCC#CCC1CC1 + O = CC(=O)O + NCC#CCC1CC1	hydrolysis of the C(=O)-N bond	19	14